## Electron affinities of radicals, computed (gas phase, 298.15 K, machine-learned potential, ±2 kJ/mol)

| radical | anion | electron affinity (kJ/mol) |
| --- | --- | --- |
| NC(=O)[CH]F | NC(=O)[CH-]F | 138 |
| CC(=O)COC(=O)[C](N)C(F)(F)F | CC(=O)COC(=O)[C-](N)C(F)(F)F | 208 |
| CC(=O)COC(=O)C([NH])C(F)(F)F | CC(=O)COC(=O)C([NH-])C(F)(F)F | 224 |
| [O]C(c1ccccc1)C1CC1 | [O-]C(c1ccccc1)C1CC1 | 233 |
| CC(=O)[CH]OC(=O)C(N)C(F)(F)F | CC(=O)[CH-]OC(=O)C(N)C(F)(F)F | 234 |
| COC(=O)c1c([S])cccc1C(C)(C)C | COC(=O)c1c([S-])cccc1C(C)(C)C | 251 |
| [CH2]C(=O)COC(=O)C(N)C(F)(F)F | [CH2-]C(=O)COC(=O)C(N)C(F)(F)F | 254 |
| C=C(CC)c1c(C(N)=O)cc(Cl)c([CH]C(=O)c2ccccc2)c1O | C=C(CC)c1c(C(N)=O)cc(Cl)c([CH-]C(=O)c2ccccc2)c1O | 291 |
| [NH]C(=O)CF | [NH-]C(=O)CF | 301 |
| CP(C)COC1=NN=C(OCOC(F)(F)F)[N]1 | CP(C)COc1nnc(OCOC(F)(F)F)[n-]1 | 314 |
| C=C(CC)c1c(C(N)=O)cc(Cl)c(CC(=O)c2ccccc2)c1[O] | C=C(CC)c1c(C(N)=O)cc(Cl)c(CC(=O)c2ccccc2)c1[O-] | 319 |
| C=C(CC)c1c(C([NH])=O)cc(Cl)c(CC(=O)c2ccccc2)c1O | C=C(CC)c1c(C([NH-])=O)cc(Cl)c(CC(=O)c2ccccc2)c1O | 333 |
| Cc1ccc2c(c1)[N]C(C(F)(F)F)=N2 | Cc1ccc2nc(C(F)(F)F)[n-]c2c1 | 346 |